## Stick-man of single atoms of C and N, C10N8, calculated

Start (Å):
C 1.36 -0.09 0.04
C 0.70 1.21 -0.01
C -0.75 1.37 0.03
C -1.40 -0.03 0.05
C -0.78 -1.26 -0.06
C 0.61 -1.23 -0.04
N 0.05 -4.32 -0.05
N 0.05 -5.77 -0.04
C -3.26 -0.32 0.04
C -2.14 -1.33 -0.03
C 1.79 -2.60 0.11
C 3.29 -2.54 0.03
N -2.46 -9.46 0.00
N -1.76 -8.45 0.10
N -0.97 -7.33 0.00
N 0.92 -7.30 0.02
N 1.63 -8.41 0.05
N 2.33 -9.55 -0.02

Relaxed: C10, N6 and N2
Energy released: 16.8 eV, ±2%

Heated to 2200 K, 1.5 ps at each temperature: C10N, N3 and 2 N2